Computed enthalpies of isomers (isolated molecules, 298.15 K)

C10H16ClNSSi (±0.2 kcal/mol)

{"isomer": "C[Si](C)(C)[C@H]1Cc2nscc2[C@H](Cl)C1", "relative_enthalpy_kcal_per_mol": 0.0}
{"isomer": "C[Si](C)(C)[C@H]1Cc2nscc2[C@@H](Cl)C1", "relative_enthalpy_kcal_per_mol": 0.1}

C3H7BrS (±0.2 kcal/mol)

{"isomer": "C[C@H](S)CBr", "relative_enthalpy_kcal_per_mol": 0.0}
{"isomer": "SCCCBr", "relative_enthalpy_kcal_per_mol": 1.4}
{"isomer": "CS[C@H](C)Br", "relative_enthalpy_kcal_per_mol": 2.0}
{"isomer": "CC[C@H](S)Br", "relative_enthalpy_kcal_per_mol": 2.1}
{"isomer": "CCSCBr", "relative_enthalpy_kcal_per_mol": 4.3}

C5H7BrO2 (±0.4 kcal/mol)

{"isomer": "C/C(=C/Br)CC(=O)O", "relative_enthalpy_kcal_per_mol": 0.0}
{"isomer": "CC(=O)CC(=O)CBr", "relative_enthalpy_kcal_per_mol": 6.3}
{"isomer": "C/C=C/C(=O)OCBr", "relative_enthalpy_kcal_per_mol": 9.8}
{"isomer": "CC(=O)[C@H](C=O)CBr", "relative_enthalpy_kcal_per_mol": 10.8}
{"isomer": "CC(=O)O[C@H]1C[C@@H]1Br", "relative_enthalpy_kcal_per_mol": 20.2}
{"isomer": "O=C(/C=C/CO)CBr", "relative_enthalpy_kcal_per_mol": 23.5}
{"isomer": "C[C@]12C[C@H](Br)O[C@H]1O2", "relative_enthalpy_kcal_per_mol": 29.1}
{"isomer": "C#CCOCOCBr", "relative_enthalpy_kcal_per_mol": 65.0}

C7H7N7O6S (±0.3 kcal/mol)

{"isomer": "O=C(O[C@H](c1ncn[nH]1)S(=O)(=O)C/C=N/O)c1nnon1", "relative_enthalpy_kcal_per_mol": 0.0}
{"isomer": "O=C(O[C@H](c1ncn[nH]1)S(=O)(=O)C/C=N\\O)c1nnon1", "relative_enthalpy_kcal_per_mol": 0.9}

C11H9F3OS (±0.7 kcal/mol)

{"isomer": "O=C[C@H](S)/C=C/c1ccc(C(F)(F)F)cc1", "relative_enthalpy_kcal_per_mol": 0.0}
{"isomer": "FC(F)(F)O/C=C/C=C/C=C/c1cccs1", "relative_enthalpy_kcal_per_mol": 17.0}

C7H11O5P (±0.6 kcal/mol)

{"isomer": "CP(C)CC(=O)OC(=O)CC(=O)O", "relative_enthalpy_kcal_per_mol": 0.0}
{"isomer": "C#CCC(=O)COP(=O)(OC)OC", "relative_enthalpy_kcal_per_mol": 3.4}

C7H12N2O3 (±0.2 kcal/mol)

{"isomer": "CO[C@H]1C[C@@H](C=O)N[C@H]1/C=N/O", "relative_enthalpy_kcal_per_mol": 0.0}
{"isomer": "CO[C@H]1C[C@H](C=O)N[C@@H]1/C=N/O", "relative_enthalpy_kcal_per_mol": 1.1}
{"isomer": "CO[C@H]1C[C@H](C=O)N[C@H]1/C=N/O", "relative_enthalpy_kcal_per_mol": 1.2}
{"isomer": "CO[C@H]1C[C@H](C=O)N[C@H]1/C=N\\O", "relative_enthalpy_kcal_per_mol": 1.3}

C7H10O3 (±0.2 kcal/mol)

{"isomer": "C=C[C@H]1CO[C@H](C(=O)O)C1", "relative_enthalpy_kcal_per_mol": 0.0}
{"isomer": "C=C[C@H]1CO[C@@H](C(=O)O)C1", "relative_enthalpy_kcal_per_mol": 0.5}